Calculated enthalpies of isomers (gas phase, 298.15 K)

**C7H11NO (±0.4 kcal/mol)**

| isomer | ΔH relative to the lowest isomer listed (kcal/mol) |
| --- | --- |
| CCC=C=CCC(N)=O | 0.0 |
| CC#C/C=C(/O)CCN | 19.3 |

**C15H12S (±0.7 kcal/mol)**

| isomer | ΔH relative to the lowest isomer listed (kcal/mol) |
| --- | --- |
| CC#C/C=C\c1cccc(-c2cccs2)c1 | 0.0 |
| C#CCc1cccc(/C=C/c2cccs2)c1 | 6.4 |

**C17H17N (±0.3 kcal/mol)**

| isomer | ΔH relative to the lowest isomer listed (kcal/mol) |
| --- | --- |
| C=C[C@H](N/C=C/c1ccccc1)c1ccccc1 | 0.0 |
| C=C[C@H](N/C=C\c1ccccc1)c1ccccc1 | 0.5 |

**C12H21NO (±0.2 kcal/mol)**

| isomer | ΔH relative to the lowest isomer listed (kcal/mol) |
| --- | --- |
| C1CN[C@H]2CCC[C@]23CCOC[C@@H]3C1 | 0.0 |
| C1CN[C@H]2CCC[C@]23CCOC[C@H]3C1 | 1.9 |
| C1CN[C@H]2CCC[C@@]23CCOC[C@H]3C1 | 1.9 |
| C1CN[C@H]2CCC[C@@]23CCOC[C@@H]3C1 | 9.9 |

**C11H19F3N2O (±0.3 kcal/mol)**

| isomer | ΔH relative to the lowest isomer listed (kcal/mol) |
| --- | --- |
| NC[C@H]1CC[C@H](NC(F)(F)F)CCC[C@@H]1C=O | 0.0 |
| NC[C@H]1CC[C@@H](NC(F)(F)F)CCC[C@@H]1C=O | 0.6 |
| NC[C@H]1CC[C@@H](NC(F)(F)F)CCC[C@H]1C=O | 0.8 |
| NC[C@H]1CC[C@H](NC(F)(F)F)CCC[C@H]1C=O | 1.6 |

**C7H12N2OS (±0.5 kcal/mol)**

| isomer | ΔH relative to the lowest isomer listed (kcal/mol) |
| --- | --- |
| CSC[C@](N)(C#N)CC(C)=O | 0.0 |
| CO[C@H](S)[C@@H](C)c1c[nH]cn1 | 3.2 |
| CN(CCCO)c1ccsn1 | 4.7 |
| CCOC[C@H](C)c1cnsn1 | 4.7 |
| C=C[C@H](N)S/C=C\NC(C)=O | 7.8 |
| COc1cncn1[C@H](C)CS | 9.1 |
| CCOc1cc(N(C)C)sn1 | 9.9 |
| CCO[C@H]1CCN[C@H](C#N)S1 | 14.4 |
| CO/C(CCC#N)=N/CSC | 14.4 |
| CCOc1csnc1N(C)C | 15.6 |
| S=C(NC1CCC1)N[C@H]1CO1 | 35.2 |
| O/N=C/[C@H]1CN[C@H]2CSC[C@@H]12 | 35.5 |